## Calculated deprotonation enthalpies (gas phase, 298.15 K, ±0.5 kcal/mol)

### CC(=O)Nc1nc(OC(C)=O)co1

| ion formed | atom | deprotonation enthalpy (kcal/mol) |
| --- | --- | --- |
| CC(=O)[N-]c1nc(OC(C)=O)co1 | N | 338.9 |
| [CH2-]C(=O)Oc1coc(NC(C)=O)n1 | C | 356.1 |
| [CH2-]C(=O)Nc1nc(OC(C)=O)co1 | C | 362.0 |

### CC(=O)Nc1nc([N+](=O)[O-])co1

| ion formed | atom | deprotonation enthalpy (kcal/mol) |
| --- | --- | --- |
| CC(=O)[N-]c1nc([N+](=O)[O-])co1 | N | 329.2 |
| [CH2-]C(=O)Nc1nc([N+](=O)[O-])co1 | C | 353.4 |

### CC(=O)Nc1ncco1

| ion formed | atom | deprotonation enthalpy (kcal/mol) |
| --- | --- | --- |
| CC(=O)[N-]c1ncco1 | N | 344.0 |
| [CH2-]C(=O)Nc1ncco1 | C | 364.3 |

### CC(=O)Oc1coc(C#N)n1

| ion formed | atom | deprotonation enthalpy (kcal/mol) |
| --- | --- | --- |
| [CH2-]C(=O)Oc1coc(C#N)n1 | C | 350.2 |